Enthalpies of isomers, calculated (isolated molecules, 298.15 K):

C12H11ClO (±0.2 kcal/mol):

isomer: enthalpy above the lowest of these (kcal/mol)
C#CCCO/C=C/c1ccc(Cl)cc1: 0.0
C#CCCO/C=C\c1ccc(Cl)cc1: 0.4

C16H19ClN4O3 (±0.3 kcal/mol):

O=C(N[C@@H]1C[C@H](Cl)CC[C@H](COc2nnno2)C1)c1ccccc1: 0.0
O=C(N[C@@H]1C[C@@H](Cl)CC[C@H](COc2nnno2)C1)c1ccccc1: 0.3
O=C(N[C@@H]1C[C@@H](Cl)CC[C@@H](COc2nnno2)C1)c1ccccc1: 0.6
O=C(N[C@@H]1C[C@H](Cl)CC[C@@H](COc2nnno2)C1)c1ccccc1: 1.4

C6H11NOSi (±0.19 kcal/mol):

CC(=O)N/C=C/C=C/[SiH3]: 0.0
CC(=O)N/C=C\C=C\[SiH3]: 0.9
CC(=O)N/C=C/C=C\[SiH3]: 1.4
CC(=O)N/C=C\C=C/[SiH3]: 2.5

C9H12O4 (±0.2 kcal/mol):

CC(=O)O[C@@H]1C[C@@H]1/C=C\CC(=O)O: 0.0
CC(=O)O[C@@H]1C[C@@H]1/C=C/CC(=O)O: 0.5
CC(=O)O[C@@H]1C[C@H]1/C=C/CC(=O)O: 1.6
CC(=O)O[C@@H]1C[C@H]1/C=C\CC(=O)O: 1.7

C8H9N (±0.4 kcal/mol):

CC(=N)c1ccccc1: 0.0
CC#C/C(C)=C\CC#N: 46.0
C#CCCC(=N)C#CC: 80.3

C7H6F3NO3 (±0.6 kcal/mol):

CC(=O)[C@@H]1C(=O)NC(=O)[C@H]1C(F)(F)F: 0.0
O=C(O)Cc1ccc(OC(F)(F)F)[nH]1: 17.0
N#CCC(=O)CCC(=O)OC(F)(F)F: 22.9
O=C(O)[C@@H](NC(F)(F)F)c1ccco1: 27.2
O=C1NC(=O)[C@@H](C(F)(F)F)[C@@H]1[C@@H]1CO1: 29.1
COC(=O)[C@@H](c1cocn1)C(F)(F)F: 32.1
N#CC[C@@H](O)/C=C/C(=O)OC(F)(F)F: 37.0
N#CC/C=C/C(=O)OCOC(F)(F)F: 38.5
C=C[C@@H](C#N)OC(=O)COC(F)(F)F: 50.8
CC#C/C=N\OC(=O)COC(F)(F)F: 101.1
C#CC/C=N\OC(=O)COC(F)(F)F: 105.5
O=[N+]([O-])/C=C/C=C/C=C\OC(F)(F)F: 119.1